Isomers, computed (isolated molecules, 298.15 K):

C10H18F2N6O2 (±0.013 eV):

isomer: enthalpy above the lowest of these (eV)
- C[C@H]1C[C@@H](NO)CCN1[C@](O)(CC(F)F)c1nn[nH]n1: 0.107
- C[C@H]1C[C@H](NO)CCN1[C@@](O)(CC(F)F)c1nn[nH]n1: 0.000
- C[C@H]1C[C@H](NO)CCN1[C@](O)(CC(F)F)c1nn[nH]n1: 0.075
- C[C@H]1C[C@@H](NO)CCN1[C@@](O)(CC(F)F)c1nn[nH]n1: 0.131

C5H5N3O (±0.008 eV):

- O/N=C\c1ccncn1: 0.083
- O/N=C/c1ccncn1: 0.000

C10H14O (±0.02 eV):

- COCC1=C[C@H]2C=CC[C@@H]1C2: 1.253
- CC[C@H](OC)c1ccccc1: 0.000
- C=Cc1ccc(C(C)(C)C)o1: 0.349